**Calculated acidities (isolated molecules, 298.15 K, from a machine-learned potential, ±0.5 kcal/mol)**

O=[N+]([O-])C1CCN(Br)CC1

ion formed	atom	deprotonation enthalpy (kcal/mol)
O=[N+]([O-])[C-]1CCN(Br)CC1	C	349.4

C#CCC(O)CC=O

ion formed	atom	deprotonation enthalpy (kcal/mol)
C#CCC(O)[CH-]C=O	C	351.5
C#CCC([O-])CC=O	O	363.1
[C-]#CCC(O)CC=O	C	369.2